Proton affinities (calculated, gas phase, 298.15 K, machine-learned potential, ±2 kJ/mol):

FC(F)(F)N1CCNC1:

ion formed: atom | proton affinity (kJ/mol)
FC(F)(F)N1CC[NH2+]C1: N | 899.0
FC(F)(F)[NH+]1CCNC1: N | 858.2

FC(F)(F)N1CCOC1:

FC(F)(F)[NH+]1CCOC1: N | 833.7
FC(F)(F)N1CC[OH+]C1: O | 787.2

FC(F)(F)OC1COC1:

FC(F)(F)OC1C[OH+]C1: O | 775.8
FC(F)(F)[OH+]C1COC1: O | 674.5

FC(F)(F)c1ccsn1:

FC(F)(F)c1ccs[nH+]1: N | 834.6

FC(F)(F)c1cnns1:

FC(F)(F)c1c[nH+]ns1: N | 824.3
FC(F)(F)c1cn[nH+]s1: N | 797.0

FC(F)(F)c1cnsn1:

FC(F)(F)c1c[nH+]sn1: N | 784.7
FC(F)(F)c1cns[nH+]1: N | 779.8